## Conformers (computed, isolated molecules, atoms numbered as in the SMILES, hydrogens last, ±0.4 kJ/mol)

### C#C[C@]12C[C@@H](P(C)C)CCC[C@H]1CCCCN2

conformer,shape,energy above the lowest (kJ/mol)
1,C4-C5-P6-C7 -75°,0.0
2,C4-C5-P6-C7 43°,2.8
3,C4-C5-P6-C7 -174°,4.5
4,C4-C5-P6-C7 -58°,6.3
5,C4-C5-P6-C7 81°,9.6

### C#C[C@]12C[C@@H](P(C)C)CCC[C@@H]1CCCCN2

conformer,shape,energy above the lowest (kJ/mol)
1,C4-C5-P6-C7 -75°,0.0
2,C4-C5-P6-C7 -169°,1.4
3,C4-C5-P6-C7 43°,3.1
4,C4-C5-P6-C7 -57°,4.1
5,C4-C5-P6-C7 -67°,5.4